# Calculated isomers (gas phase, 298.15 K)

## C5H9F3O2 (±1.9 kJ/mol)

isomer: relative enthalpy (kJ/mol)
COC(F)(CC(F)F)OC: 0
OOCCCCC(F)(F)F: 179

## C7H11NO4S (±1 kJ/mol)

CS(=O)(=O)C/C=C\C(=O)CC(N)=O: 4
CS(=O)(=O)C/C=C/C(=O)CC(N)=O: 0

## C14H17NO (±1.1 kJ/mol)

Nc1ccc([C@@H]2CC[C@@H](C3CC3)C2=O)cc1: 0
Nc1ccc([C@@H]2CC[C@H](C3CC3)C2=O)cc1: 0

## C7H12BrNO (±0.8 kJ/mol)

CC(=O)N[C@@H]1CCC[C@H]1Br: 6
CC(=O)N[C@@H]1CCC[C@@H]1Br: 0

## C15H31BN4O2 (±1.3 kJ/mol)

C[C@@H](CNN)[C@@H]1C[C@@H]2[C@H]1[C@@H](N[C@H]1CCCN1)CC[C@@H]2B(O)O: 18
C[C@@H](CNN)[C@H]1C[C@@H]2[C@H]1[C@@H](N[C@@H]1CCCN1)CC[C@@H]2B(O)O: 0
C[C@@H](CNN)[C@@H]1C[C@H]2[C@@H]1[C@H](N[C@@H]1CCCN1)CC[C@H]2B(O)O: 14
C[C@@H](CNN)[C@H]1C[C@@H]2[C@H]1[C@@H](N[C@@H]1CCCN1)CC[C@H]2B(O)O: 18

## C4H6F3NO5 (±1 kJ/mol)

O=[N+]([O-])[C@@H](O)[C@H](O)COC(F)(F)F: 0
O=[N+]([O-])[C@@H](O)[C@@H](O)COC(F)(F)F: 2